# Enthalpies of isomers, computed (gas phase, 298.15 K, ±0.012 eV)

## C10H20N2O

isomer: enthalpy above the lowest of these (eV)
OCC[C@H]1C[C@H]2CCCNC[C@H]2N1: 0.000
OCC[C@H]1C[C@@H]2CCCNC[C@@H]2N1: 0.013
OCC[C@H]1C[C@H]2CCCNC[C@@H]2N1: 0.072
OCC[C@H]1C[C@@H]2CCCNC[C@H]2N1: 0.150

## C21H23NSi

CC[Si](C)(C)c1ccccc1/N=C/c1ccc2ccccc2c1: 0.000
CC[Si](C)(C)c1ccccc1/N=C\c1ccc2ccccc2c1: 0.234